Computed positions (Å) and forces (kJ/mol/Å, ±0.9), a distorted molecule. Atoms in the order of the SMILES, hydrogens last

C#C/C=C\C=C/SC

Energy above the relaxed shape: 78.2 kJ/mol

atom x y z Fx Fy Fz
C1 2.867 -2.990 0.538 0.0 -2.9 0.3
C2 2.707 -1.796 0.447 0.0 4.7 -1.1
C3 2.543 -0.386 0.347 10.3 -3.2 1.2
C4 1.357 0.217 0.125 -24.5 -7.0 -0.9
C5 0.102 -0.482 -0.017 56.1 -60.0 21.7
C6 -1.070 0.111 -0.315 -15.5 -660.2 152.2
S7 -1.238 1.602 -0.639 -114.3 848.6 -182.8
C8 -3.025 1.979 -0.368 44.1 -82.7 7.4
H9 3.005 -4.039 0.619 0.1 -0.3 -0.2
H10 3.434 0.216 0.459 0.5 -0.2 1.0
H11 1.340 1.298 0.063 4.0 2.3 0.2
H12 0.110 -1.555 0.123 3.6 3.0 -6.8
H13 -1.973 -0.482 -0.388 9.5 -41.4 12.2
H14 -3.302 2.982 -0.684 46.5 -2.1 -9.9
H15 -3.589 1.257 -0.954 -13.6 1.8 5.6
H16 -3.246 1.862 0.690 -6.6 -0.2 -0.3